Dissociation curves, computed (isolated molecules, molecules kept rigid in the shapes that they have in contact, zero with the same shapes far apart, machine-learned potential, ±0.1 kcal/mol):

CS(C)=O and CC(C)C, S···H:

| distance (Å) | interaction energy (kcal/mol) |
| --- | --- |
| 2.52 | -1.7 |
| 2.72 | -2.7 |
| 2.92 | -3.0 |
| 3.12 | -2.8 |
| 3.32 | -2.5 |
| 3.62 | -2.0 |
| 3.92 | -1.5 |
| 4.42 | -0.9 |
| 4.92 | -0.5 |
| 5.92 | -0.2 |
| 6.92 | -0.1 |
| 8.92 | 0.0 |

c1ccsc1 and O=CC=O, S···C:

| distance (Å) | interaction energy (kcal/mol) |
| --- | --- |
| 3.00 | -2.1 |
| 3.20 | -4.0 |
| 3.40 | -4.5 |
| 3.60 | -4.2 |
| 3.80 | -3.7 |
| 4.10 | -2.8 |
| 4.40 | -2.1 |
| 4.90 | -1.2 |
| 5.40 | -0.7 |
| 6.40 | -0.3 |
| 7.40 | -0.1 |
| 9.40 | 0.0 |

OCCO and ClCl, O···Cl:

| distance (Å) | interaction energy (kcal/mol) |
| --- | --- |
| 2.26 | -1.2 |
| 2.46 | -3.9 |
| 2.66 | -4.5 |
| 2.86 | -4.2 |
| 3.06 | -3.6 |
| 3.36 | -2.6 |
| 3.66 | -1.9 |
| 4.16 | -1.0 |
| 4.66 | -0.6 |
| 5.66 | -0.2 |
| 6.66 | -0.1 |
| 8.66 | 0.0 |